## Deprotonation enthalpies (calculated, gas phase, 298.15 K, ±0.02 eV)

### NCOC(=O)COO

ion formed: atom; deprotonation enthalpy (eV)
NCOC(=O)CO[O-]: O; 15.661

### CC(C)C(CO)CF

CC(C)C(C[O-])CF: O; 15.988

### CC(=O)N=CO

CC(=O)N=C[O-]: O; 14.524

### NC(=O)CSCC(N)=O

[NH-]C(=O)CSCC(N)=O: N; 14.877
NC(=O)[CH-]SCC(N)=O: C; 15.114